Calculated reaction thermochemistry (isolated molecules, 298.15 K, ±3 kJ/mol):

reaction: heat of reaction (kJ/mol)
- CNc1cccc(C)n1 + chlorine (ClCl) -> CNc1ccc(Cl)c(C)n1 + hydrogen chloride (Cl): -121.4